# Bond dissociation enthalpies, calculated (gas phase, 298.15 K, from a machine-learned potential, ±2 kJ/mol)

## COCCSCC1CCC1

bond,radicals formed,bond dissociation enthalpy (kJ/mol)
C-H,COCCSCC1[CH]CC1 + hydrogen atom ([H]),420
C-H,COCCSCC1C[CH]C1 + hydrogen atom ([H]),418
C-H,COCCSC[C]1CCC1 + hydrogen atom ([H]),408
C-H,[CH2]OCCSCC1CCC1 + hydrogen atom ([H]),403
C-H,CO[CH]CSCC1CCC1 + hydrogen atom ([H]),394
C-H,COC[CH]SCC1CCC1 + hydrogen atom ([H]),389
C-H,COCCS[CH]C1CCC1 + hydrogen atom ([H]),384
C-O,methoxy radical (C[O]) + [CH2]CSCC1CCC1,353
C-C,[CH2]SCCOC + [CH]1CCC1,346
C-O,methyl radical ([CH3]) + [O]CCSCC1CCC1,346
C-C,[CH2]OC + [CH2]SCC1CCC1,328
C-S,[CH2]COC + [S]CC1CCC1,308
C-S,COCC[S] + [CH2]C1CCC1,304

## CC(C)(C)C(C)(C)Cc1ccccc1

bond,radicals formed,bond dissociation enthalpy (kJ/mol)
C-H,CC(C)(C)C(C)(C)Cc1cc[c]cc1 + hydrogen atom ([H]),472
C-H,CC(C)(C)C(C)(C)Cc1c[c]ccc1 + hydrogen atom ([H]),470
C-H,CC(C)(C)C(C)(C)Cc1[c]cccc1 + hydrogen atom ([H]),469
C-H,[CH2]C(C)(Cc1ccccc1)C(C)(C)C + hydrogen atom ([H]),426
C-C,[CH2]C(C)(C)C(C)(C)C + phenyl radical ([c]1ccccc1),425
C-H,[CH2]C(C)(C)C(C)(C)Cc1ccccc1 + hydrogen atom ([H]),424
C-H,CC(C)(C)C(C)(C)[CH]c1ccccc1 + hydrogen atom ([H]),379
C-C,C[C](Cc1ccccc1)C(C)(C)C + methyl radical ([CH3]),350
C-C,methyl radical ([CH3]) + C[C](C)C(C)(C)Cc1ccccc1,350
C-C,tert-butyl radical (C[C](C)C) + C[C](C)Cc1ccccc1,325
C-C,C[C](C)C(C)(C)C + benzyl radical ([CH2]c1ccccc1),299

## FC(F)(F)OCOC(=S)CC1CC1

bond,radicals formed,bond dissociation enthalpy (kJ/mol)
C-F,fluorine atom ([F]) + F[C](F)OCOC(=S)CC1CC1,536
C-H,FC(F)(F)OCOC(=S)CC1[CH]C1 + hydrogen atom ([H]),456
C-H,FC(F)(F)OCOC(=S)C[C]1CC1 + hydrogen atom ([H]),450
C-H,FC(F)(F)O[CH]OC(=S)CC1CC1 + hydrogen atom ([H]),422
C-O,F[C](F)F + [O]COC(=S)CC1CC1,419
C-O,[O]C(F)(F)F + [CH2]OC(=S)CC1CC1,411
C-O,[O]COC(F)(F)F + S=[C]CC1CC1,385
C-C,FC(F)(F)OCO[C]=S + [CH2]C1CC1,371
C-C,[CH2]C(=S)OCOC(F)(F)F + [CH]1CC1,366
C-H,FC(F)(F)OCOC(=S)[CH]C1CC1 + hydrogen atom ([H]),351
C-O,[CH2]OC(F)(F)F + [O]C(=S)CC1CC1,274

## CC(=O)OC1CCC(Oc2ccccc2)CC1

bond,radicals formed,bond dissociation enthalpy (kJ/mol)
C-H,CC(=O)OC1CCC(Oc2cc[c]cc2)CC1 + hydrogen atom ([H]),476
C-H,CC(=O)OC1CCC(Oc2c[c]ccc2)CC1 + hydrogen atom ([H]),470
C-H,CC(=O)OC1CCC(Oc2[c]cccc2)CC1 + hydrogen atom ([H]),468
C-O,CC(=O)OC1CCC([O])CC1 + phenyl radical ([c]1ccccc1),427
C-O,acetyl radical (C[C]=O) + [O]C1CCC(Oc2ccccc2)CC1,420
C-H,CC(=O)OC1[CH]CC(Oc2ccccc2)CC1 + hydrogen atom ([H]),418
C-H,CC(=O)OC1C[CH]C(Oc2ccccc2)CC1 + hydrogen atom ([H]),417
C-H,CC(=O)O[C]1CCC(Oc2ccccc2)CC1 + hydrogen atom ([H]),415
C-H,[CH2]C(=O)OC1CCC(Oc2ccccc2)CC1 + hydrogen atom ([H]),412
C-H,CC(=O)OC1CC[C](Oc2ccccc2)CC1 + hydrogen atom ([H]),401
C-C,methyl radical ([CH3]) + O=[C]OC1CCC(Oc2ccccc2)CC1,390
C-O,CC([O])=O + [CH]1CCC(Oc2ccccc2)CC1,380
C-O,CC(=O)OC1CC[CH]CC1 + phenoxy radical ([O]c1ccccc1),285